Bond dissociation enthalpies, computed (isolated molecules, 298.15 K, some bonds left out, ±0.02 eV)

COCCC(C)CN(C)C

bond	radicals formed	bond dissociation enthalpy (eV)
C-H	[CH2]C(CCOC)CN(C)C + hydrogen atom, [H]	4.408
C-H	COC[CH]C(C)CN(C)C + hydrogen atom, [H]	4.327
C-H	COCC[C](C)CN(C)C + hydrogen atom, [H]	4.174
C-H	[CH2]OCCC(C)CN(C)C + hydrogen atom, [H]	4.167
C-H	CO[CH]CC(C)CN(C)C + hydrogen atom, [H]	4.130
C-H	[CH2]N(C)CC(C)CCOC + hydrogen atom, [H]	4.009
C-H	COCCC(C)[CH]N(C)C + hydrogen atom, [H]	3.958
C-C	[CH2]COC + C[CH]CN(C)C	3.823
C-C	COCC[CH]CN(C)C + methyl radical, [CH3]	3.810
C-C	[CH2]OC + [CH2]C(C)CN(C)C	3.745
C-O	methoxy radical, C[O] + [CH2]CC(C)CN(C)C	3.709
C-O	methyl radical, [CH3] + CC(CC[O])CN(C)C	3.570
C-C	C[CH]CCOC + [CH2]N(C)C	3.452
C-N	[CH2]C(C)CCOC + C[N]C	3.445
C-N	C[N]CC(C)CCOC + methyl radical, [CH3]	3.384

O=[N+]([O-])CS(=O)(=O)NCC1CC1

bond	radicals formed	bond dissociation enthalpy (eV)
C-H	O=[N+]([O-])CS(=O)(=O)NCC1[CH]C1 + hydrogen atom, [H]	4.743
C-H	O=[N+]([O-])CS(=O)(=O)NC[C]1CC1 + hydrogen atom, [H]	4.680
N-H	O=[N+]([O-])CS(=O)(=O)[N]CC1CC1 + hydrogen atom, [H]	4.552
C-H	O=[N+]([O-])[CH]S(=O)(=O)NCC1CC1 + hydrogen atom, [H]	4.392
C-C	[CH2]NS(=O)(=O)C[N+](=O)[O-] + [CH]1CC1	4.151
C-H	O=[N+]([O-])CS(=O)(=O)N[CH]C1CC1 + hydrogen atom, [H]	4.090
C-N	[NH]S(=O)(=O)C[N+](=O)[O-] + [CH2]C1CC1	3.994
N-S	O=[N+]([O-])C[S](=O)=O + [NH]CC1CC1	3.454
C-S	[CH2][N+](=O)[O-] + O=[S](=O)NCC1CC1	2.939
C-N	O=[N+][O-] + [CH2]S(=O)(=O)NCC1CC1	2.463

COC(=O)C=CCS(C)(=O)=O

bond	radicals formed	bond dissociation enthalpy (eV)
C-H	COC(=O)[C]=CCS(C)(=O)=O + hydrogen atom, [H]	4.852
C-H	COC(=O)C=[C]CS(C)(=O)=O + hydrogen atom, [H]	4.767
C-C	CO[C]=O + [CH]=CCS(C)(=O)=O	4.603
C-C	[CH]=CC(=O)OC + [CH2]S(C)(=O)=O	4.602
C-H	[CH2]S(=O)(=O)CC=CC(=O)OC + hydrogen atom, [H]	4.524
C-O	methoxy radical, C[O] + CS(=O)(=O)CC=C[C]=O	4.386
C-H	[CH2]OC(=O)C=CCS(C)(=O)=O + hydrogen atom, [H]	4.306
C-O	methyl radical, [CH3] + CS(=O)(=O)CC=CC([O])=O	3.879
C-H	COC(=O)C=C[CH]S(C)(=O)=O + hydrogen atom, [H]	3.842
C-S	COC(=O)C=CC[S](=O)=O + methyl radical, [CH3]	3.184
C-S	[CH2]C=CC(=O)OC + C[S](=O)=O	2.412

O=C(C[SiH3])N=C[SiH3]

bond	radicals formed	bond dissociation enthalpy (eV)
C-H	O=C([CH][SiH3])N=C[SiH3] + hydrogen atom, [H]	4.118
Si-H	O=C(C[SiH2])N=C[SiH3] + hydrogen atom, [H]	3.995
C-H	O=C(C[SiH3])N=[C][SiH3] + hydrogen atom, [H]	3.931
C-Si	[CH]=NC(=O)C[SiH3] + [SiH3]	3.575
C-Si	[CH2]C(=O)N=C[SiH3] + [SiH3]	3.562
C-N	O=[C]C[SiH3] + [N]=C[SiH3]	3.036
C-C	O=[C]N=C[SiH3] + [CH2][SiH3]	2.868